**Geometry of COc1cnc2ccnc(NO)c2n1, C8H8N4O2, computed (isolated molecules, Å, at the energy minimum)**

22
COc1cnc2ccnc(NO)c2n1
H 1.40 -0.91 3.06
H 2.51 0.46 -2.84
N -2.46 -0.21 0.09
N 2.21 0.02 -1.05
C -1.74 -0.10 -2.21
H 1.30 0.86 3.15
C -1.45 -0.12 -0.83
C -2.11 -0.20 1.35
C -0.69 0.01 -3.09
H -2.76 -0.16 -2.55
O 3.09 0.45 -2.06
C -0.73 -0.12 1.75
H -0.86 0.05 -4.15
C -0.12 -0.05 -0.41
C 0.84 -0.07 3.48
N 0.61 0.09 -2.71
O -0.52 -0.12 3.07
H 0.82 -0.12 4.56
C 0.89 0.04 -1.42
H -2.87 -0.27 2.11
N 0.25 -0.04 0.90
H 2.41 0.52 -0.20

Rotational constants (GHz): 1.095, 0.579, 0.380